Calculated heats of reaction (isolated molecules, 298.15 K, ±1.5 to 5 kJ/mol):

reaction: type | reaction enthalpy (kJ/mol)
NCNC(=O)c1cccc([N+](=O)[O-])c1 + O[N+](=O)[O-] → NCNC(=O)c1ccc([N+](=O)[O-])c([N+](=O)[O-])c1 + O: nitration of the aromatic ring with nitric acid | -74.0
NCNC(=O)c1cccc([N+](=O)[O-])c1 + O → NCN + O=C(O)c1cccc([N+](=O)[O-])c1: hydrolysis of the C(=O)-N bond | 27.2
NCNC(=O)c1cccc([N+](=O)[O-])c1 + ClCl → NCNC(=O)c1ccc(Cl)c([N+](=O)[O-])c1 + Cl: chlorination of the aromatic ring | -91.6
NCNC(=O)c1cccc([N+](=O)[O-])c1 + C → Cc1cccc([N+](=O)[O-])c1 + NCNC=O: exchange of groups with methane | 32.2
NCNC(=O)c1cccc([N+](=O)[O-])c1 + 3 [H][H] → NCNC(=O)c1cccc(N)c1 + 2 O: reduction of the nitro group with hydrogen | -462.6
NCNC(=O)c1cccc([N+](=O)[O-])c1 + O[N+](=O)[O-] → NCNC(=O)c1cc([N+](=O)[O-])cc([N+](=O)[O-])c1 + O: nitration of the aromatic ring with nitric acid | -110.0
NCNC(=O)c1cccc([N+](=O)[O-])c1 + ClCl → NCNC(=O)c1cc([N+](=O)[O-])ccc1Cl + Cl: chlorination of the aromatic ring | -106.5
NCNC(=O)c1cccc([N+](=O)[O-])c1 + ClCl → NC(Cl)NC(=O)c1cccc([N+](=O)[O-])c1 + Cl: chlorination of a saturated carbon | -127.6
O=C(C1CCC(O)(C(=O)O)C1)C1CNCS1 + ClCl → O=C(O)C1(O)CCC(Cl)(C(=O)C2CNCS2)C1 + Cl: chlorination of a saturated carbon | -109.7
O=C(C1CCC(O)(C(=O)O)C1)C1CNCS1 + NO → O=C(O)C1(O)CCC(C(=NO)C2CNCS2)C1 + O: oxime formation | -26.3
O=C(C1CCC(O)(C(=O)O)C1)C1CNCS1 + C → CC1CCC(O)(C(=O)O)C1 + O=CC1CNCS1: exchange of groups with methane | 45.9
O=C(C1CCC(O)(C(=O)O)C1)C1CNCS1 + ClCl → O=C(C1CNCS1)C1CCC(O)(C(=O)O)C1Cl + Cl: chlorination of a saturated carbon | -111.5
O=C(C1CCC(O)(C(=O)O)C1)C1CNCS1 + CO → COC(O)(C1CCC(O)(C(=O)O)C1)C1CNCS1: addition of methanol to the carbonyl group | -18.3
O=C(C1CCC(O)(C(=O)O)C1)C1CNCS1 → O=C(O)C1=CCC(C(=O)C2CNCS2)C1 + O: loss of water | 50.3
O=C(C1CCC(O)(C(=O)O)C1)C1CNCS1 → O=C(C1CCC(O)C1)C1CNCS1 + O=C=O: loss of carbon dioxide | -17.8
O=C(C1CCC(O)(C(=O)O)C1)C1CNCS1 + CN → CN=C(C1CCC(O)(C(=O)O)C1)C1CNCS1 + O: imine formation with methylamine | 6.6
OC(Cl)Cl + ClCl → OC(Cl)(Cl)Cl + Cl: chlorination of a saturated carbon | -92.5
OC(Cl)Cl → O=C(Cl)Cl + [H][H]: loss of hydrogen from the alcohol | 52.0
OC(Cl)Cl + O → OC(O)Cl + Cl: exchange of chlorine for hydroxyl | -18.5
Cc1cccc(C#COC(=O)c2ccccc2)c1CC(O)S + O → Cc1cccc(C#CO)c1CC(O)S + O=C(O)c1ccccc1: hydrolysis of the C(=O)-O bond | -4.0
Cc1cccc(C#COC(=O)c2ccccc2)c1CC(O)S + O[N+](=O)[O-] → Cc1cccc(C#COC(=O)c2cccc([N+](=O)[O-])c2)c1CC(O)S + O: nitration of the aromatic ring with nitric acid | -120.6
Cc1cccc(C#COC(=O)c2ccccc2)c1CC(O)S + ClCl → Cc1cc(Cl)cc(C#COC(=O)c2ccccc2)c1CC(O)S + Cl: chlorination of the aromatic ring | -123.7
Cc1cccc(C#COC(=O)c2ccccc2)c1CC(O)S + O[N+](=O)[O-] → Cc1cccc(C#COC(=O)c2ccccc2[N+](=O)[O-])c1CC(O)S + O: nitration of the aromatic ring with nitric acid | -93.2
Cc1cccc(C#COC(=O)c2ccccc2)c1CC(O)S + [H][H] → Cc1cccc(C=COC(=O)c2ccccc2)c1CC(O)S: hydrogenation of the C#C bond to C=C | -207.9
Cc1cccc(C#COC(=O)c2ccccc2)c1CC(O)S + ClCl → Cc1cccc(C#COC(=O)c2ccccc2)c1C(Cl)C(O)S + Cl: chlorination of a saturated carbon | -98.9
Cc1cccc(C#COC(=O)c2ccccc2)c1CC(O)S + C → C#COC(=O)c1ccccc1 + Cc1cccc(C)c1CC(O)S: exchange of groups with methane | 46.7
Cc1cccc(C#COC(=O)c2ccccc2)c1CC(O)S → Cc1cccc(C#COC(=O)c2ccccc2)c1C=CS + O: loss of water | 44.8
CSCC(=O)OO[N+](=O)[O-] + C → CC(=O)OO[N+](=O)[O-] + CSC: exchange of groups with methane | 4.4
CSCC(=O)OO[N+](=O)[O-] + C → CCSC + O=COO[N+](=O)[O-]: exchange of groups with methane | 39.5
CSCC(=O)OO[N+](=O)[O-] + ClCl → CSC(Cl)C(=O)OO[N+](=O)[O-] + Cl: chlorination of a saturated carbon | -101.9
CSCC(=O)OO[N+](=O)[O-] + OO → CS(=O)CC(=O)OO[N+](=O)[O-] + O: oxidation of the sulfur atom with hydrogen peroxide | -210.3
CSCC(=O)OO[N+](=O)[O-] + ClCl → O=C(CSCCl)OO[N+](=O)[O-] + Cl: chlorination of a saturated carbon | -112.8
CN(C)C1CCCC1Br → CN(C)C1=CCCC1 + Br: loss of hydrogen bromide | 46.0
CN(C)C1CCCC1Br + Cl → CN(C)C1CCCC1Cl + Br: exchange of bromine for chlorine | 7.7
CN(C)C1CCCC1Br + N → CN(C)C1CCCC1N + Br: exchange of bromine for amino | 17.7
CN(C)C1CCCC1Br + ClCl → CN(CCl)C1CCCC1Br + Cl: chlorination of a saturated carbon | -145.8
CN(C)C1CCCC1Br → CN(C)C1C=CCC1 + Br: loss of hydrogen bromide | 68.2
CN(C)C1CCCC1Br + ClCl → CN(C)C1(Cl)CCCC1Br + Cl: chlorination of a saturated carbon | -154.7
CC(C)(C)C1CCC(=O)C(O)C1 + ClCl → CC(C)(C)C1CCC(=O)C(O)C1Cl + Cl: chlorination of a saturated carbon | -119.5
CC(C)(C)C1CCC(=O)C(O)C1 + ClCl → CC(C)(C)C1CC(O)C(=O)CC1Cl + Cl: chlorination of a saturated carbon | -121.0
CC(C)(C)C1CCC(=O)C(O)C1 + [H][H] → CC(C)(C)C1CCC(O)C(O)C1: hydrogenation of the C=O bond | -61.8
CC(C)(C)C1CCC(=O)C(O)C1 + CN → CN=C1CCC(C(C)(C)C)CC1O + O: imine formation with methylamine | 4.7
CC(C)(C)C1CCC(=O)C(O)C1 + NO → CC(C)(C)C1CCC(=NO)C(O)C1 + O: oxime formation | -35.2
CC(C)(C)C1CCC(=O)C(O)C1 + O → CC(C)(C)C1CCC(O)(O)C(O)C1: hydration of the carbonyl group | -34.2
CC(C)(C)C1CCC(=O)C(O)C1 → CC(C)(C)C1C=CC(=O)CC1 + O: loss of water | 36.6
CC(C)(C)C1CCC(=O)C(O)C1 + C#N → CC(C)(C)C1CCC(O)(C#N)C(O)C1: addition of hydrogen cyanide to the carbonyl group | -54.2
O=[N+]([O-])c1cccnn1 + 3 [H][H] → Nc1cccnn1 + 2 O: reduction of the nitro group with hydrogen | -503.8
O=[N+]([O-])c1cccnn1 + O[N+](=O)[O-] → O=[N+]([O-])c1ccnnc1[N+](=O)[O-] + O: nitration of the aromatic ring with nitric acid | -71.6
O=[N+]([O-])c1cccnn1 + O[N+](=O)[O-] → O=[N+]([O-])c1cnnc([N+](=O)[O-])c1 + O: nitration of the aromatic ring with nitric acid | -94.8
O=[N+]([O-])c1cccnn1 + ClCl → O=[N+]([O-])c1ccc(Cl)nn1 + Cl: chlorination of the aromatic ring | -117.0
O=[N+]([O-])c1cccnn1 + ClCl → O=[N+]([O-])c1cc(Cl)cnn1 + Cl: chlorination of the aromatic ring | -112.8
O=[N+]([O-])c1cccnc1[N+](=O)[O-] + 3 [H][H] → Nc1cccnc1[N+](=O)[O-] + 2 O: reduction of the nitro group with hydrogen | -514.2
O=[N+]([O-])c1cccnc1[N+](=O)[O-] + O[N+](=O)[O-] → O=[N+]([O-])c1ccnc([N+](=O)[O-])c1[N+](=O)[O-] + O: nitration of the aromatic ring with nitric acid | -71.1
O=[N+]([O-])c1cccnc1[N+](=O)[O-] + O[N+](=O)[O-] → O=[N+]([O-])c1cnc([N+](=O)[O-])c([N+](=O)[O-])c1 + O: nitration of the aromatic ring with nitric acid | -95.7
O=[N+]([O-])c1cccnc1[N+](=O)[O-] + 3 [H][H] → Nc1ncccc1[N+](=O)[O-] + 2 O: reduction of the nitro group with hydrogen | -544.9
O=[N+]([O-])c1cccnc1[N+](=O)[O-] + ClCl → O=[N+]([O-])c1cc(Cl)cnc1[N+](=O)[O-] + Cl: chlorination of the aromatic ring | -109.0
O=[N+]([O-])c1cccnc1[N+](=O)[O-] + ClCl → O=[N+]([O-])c1nccc(Cl)c1[N+](=O)[O-] + Cl: chlorination of the aromatic ring | -99.3
CC(CO)C1OCCCS1 → C=C(C)C1OCCCS1 + O: loss of water | 37.8
CC(CO)C1OCCCS1 → CC(C=O)C1OCCCS1 + [H][H]: loss of hydrogen from the alcohol | 79.1
CC(CO)C1OCCCS1 + ClCl → CC(C(O)Cl)C1OCCCS1 + Cl: chlorination of a saturated carbon | -140.7
CC(CO)C1OCCCS1 + ClCl → CC(CO)C1OCCC(Cl)S1 + Cl: chlorination of a saturated carbon | -119.2
CC(CO)C1OCCCS1 + C → CC1OCCCS1 + CCCO: exchange of groups with methane | 21.8
CC(CO)C1OCCCS1 + OO → CC(CO)C1OCCCS1=O + O: oxidation of the sulfur atom with hydrogen peroxide | -217.0
CSC1CC(C(C)=O)CCC1=O + O → CSC1CC(C(C)=O)CCC1(O)O: hydration of the carbonyl group | -34.6
CSC1CC(C(C)=O)CCC1=O + NO → CSC1CC(C(C)=O)CCC1=NO + O: oxime formation | -48.3
CSC1CC(C(C)=O)CCC1=O + [H][H] → CSC1CC(C(C)O)CCC1=O: hydrogenation of the C=O bond | -56.4
CSC1CC(C(C)=O)CCC1=O + OO → CC(=O)C1CCC(=O)C(S(C)=O)C1 + O: oxidation of the sulfur atom with hydrogen peroxide | -215.0
CSC1CC(C(C)=O)CCC1=O + O → CSC1CC(C(C)(O)O)CCC1=O: hydration of the carbonyl group | -21.8
CSC1CC(C(C)=O)CCC1=O + ClCl → CC(=O)C1CCC(=O)C(SCCl)C1 + Cl: chlorination of a saturated carbon | -111.9
CSC1CC(C(C)=O)CCC1=O + CN → CN=C(C)C1CCC(=O)C(SC)C1 + O: imine formation with methylamine | 0.3
CSC1CC(C(C)=O)CCC1=O + CN → CN=C1CCC(C(C)=O)CC1SC + O: imine formation with methylamine | -4.8
COC(=O)C(CSC)C(=O)NCC(F)(F)F + O → COC(=O)C(CSC)C(=O)O + NCC(F)(F)F: hydrolysis of the C(=O)-N bond | 20.6
COC(=O)C(CSC)C(=O)NCC(F)(F)F + ClCl → COC(=O)C(CSCCl)C(=O)NCC(F)(F)F + Cl: chlorination of a saturated carbon | -117.4
COC(=O)C(CSC)C(=O)NCC(F)(F)F + O → CO + CSCC(C(=O)O)C(=O)NCC(F)(F)F: hydrolysis of the C(=O)-O bond | 18.2
COC(=O)C(CSC)C(=O)NCC(F)(F)F + ClCl → COC(=O)C(Cl)(CSC)C(=O)NCC(F)(F)F + Cl: chlorination of a saturated carbon | -102.8
COC(=O)C(CSC)C(=O)NCC(F)(F)F + C → CC(F)(F)F + CNC(=O)C(CSC)C(=O)OC: exchange of groups with methane | 3.5
COC(=O)C(CSC)C(=O)NCC(F)(F)F + C → COC(C)=O + CSCCC(=O)NCC(F)(F)F: exchange of groups with methane | 9.4
COC(=O)C(CSC)C(=O)NCC(F)(F)F + OO → COC(=O)C(CS(C)=O)C(=O)NCC(F)(F)F + O: oxidation of the sulfur atom with hydrogen peroxide | -224.7